Bond strengths, computed (gas phase, 298.15 K, ±1.9 kJ/mol):

SCOCCl

bond  radicals formed   bond dissociation enthalpy (kJ/mol)
C-S   [SH] + [CH2]OCCl  309.8
C-O   [CH2]S + [O]CCl   336.1
C-O   [O]CS + [CH2]Cl   360.9
C-Cl  [CH2]OCS + [Cl]   351.6
S-H   [S]COCCl + [H]    364.7
C-H   S[CH]OCCl + [H]   401.0
C-H   SCO[CH]Cl + [H]   406.2

N#CCNC(=O)C(CN)CBr

bond  radicals formed                bond dissociation enthalpy (kJ/mol)
C-C   [C]#N + [CH2]NC(=O)C(CN)CBr    462.2
C-N   [CH2]C#N + [NH]C(=O)C(CN)CBr   370.0
C-N   N#CC[NH] + NCC([C]=O)CBr       418.7
C-C   N#CCN[C]=O + NC[CH]CBr         370.4
C-C   N#CCNC(=O)[CH]CBr + [CH2]N     333.3
C-N   [CH2]C(CBr)C(=O)NCC#N + [NH2]  374.1
C-C   N#CCNC(=O)[CH]CN + [CH2]Br     358.5
C-Br  [CH2]C(CN)C(=O)NCC#N + [Br]    303.1
C-H   N#C[CH]NC(=O)C(CN)CBr + [H]    353.2
N-H   N#CC[N]C(=O)C(CN)CBr + [H]     463.9
C-H   N#CCNC(=O)[C](CN)CBr + [H]     380.2
C-H   N#CCNC(=O)C([CH]N)CBr + [H]    390.5
N-H   N#CCNC(=O)C(C[NH])CBr + [H]    420.6
C-H   N#CCNC(=O)C([CH]Br)CN + [H]    416.1